Geometry (computed, isolated molecules, Å, at the energy minimum)

43
C12H24F3NO2Si
H 2.98 3.35 -0.04
H -1.59 1.30 2.97
F -0.02 0.32 -5.08
H 3.39 0.05 -1.72
C -1.31 -1.02 -0.39
H -0.57 0.41 4.10
H 0.01 0.75 2.46
H -2.91 -0.04 0.66
C 0.55 0.38 -2.40
C 1.84 1.08 -2.84
H 2.23 0.63 -3.75
N 1.26 2.17 -0.17
O -0.33 -0.03 -0.11
H -0.32 1.04 -2.44
H -0.67 -3.40 2.09
C 2.13 3.06 0.58
C -2.33 -0.97 0.73
F -0.57 -1.76 -4.93
C 1.87 0.88 -0.44
H -3.42 -2.57 3.33
H -3.76 -0.87 3.64
H 1.20 -1.09 -1.00
H -3.05 -1.78 0.58
F -1.75 -0.25 -3.94
H 1.58 3.97 0.83
C -0.50 -0.62 -4.26
Si -1.60 -1.13 2.46
C 2.80 0.96 -1.65
C -0.86 0.49 3.05
H 0.13 -2.61 3.44
O 0.27 -0.81 -3.18
H -1.77 -0.83 -1.36
H -0.83 -2.00 -0.43
C 0.79 -0.07 -0.96
H 2.37 0.46 0.44
C -0.27 -2.45 2.44
H 1.63 2.13 -3.06
H -2.60 -1.73 4.65
H 0.41 2.00 0.36
H 3.49 1.80 -1.58
H 2.51 2.62 1.50
H 0.55 -2.16 1.78
C -2.97 -1.62 3.62

Structure: CN[C@@H]1CC[C@@H](OC(F)(F)F)[C@@H]1OCC[Si](C)(C)C

43
C12H24F3NO2Si
H 1.17 1.85 -0.72
F -1.29 1.01 4.53
H 5.20 -0.18 -1.34
C 2.05 -2.34 -0.14
C -3.18 1.68 0.71
H 5.14 -1.27 0.05
H -1.29 2.68 1.21
C -1.06 0.83 0.05
H -3.77 0.51 -1.04
H 1.08 -0.15 -2.41
Si 2.85 -0.77 -0.77
H -4.13 -0.29 0.49
H 0.98 -2.20 0.00
C 2.58 0.66 0.41
H -2.30 -2.79 -2.37
C -1.35 1.77 3.45
H 2.21 -3.17 -0.83
H 2.62 0.58 -2.84
O 0.23 0.35 0.32
H -0.81 -1.28 -1.38
H 1.07 2.10 1.03
C 2.16 -0.32 -2.45
F -0.21 2.48 3.37
C -1.72 1.69 1.13
C -2.58 -2.25 -1.46
C 1.24 1.35 0.25
H 4.91 -1.90 -1.58
C 4.69 -1.06 -0.93
H -1.89 -0.99 0.77
H -3.82 1.81 1.58
O -1.55 0.99 2.39
H -3.64 -1.99 -1.54
H -1.07 1.41 -0.88
H 2.48 -2.62 0.83
H 2.34 -1.12 -3.17
H 2.69 0.31 1.44
C -3.41 0.34 -0.03
N -1.79 -1.03 -1.35
H 3.37 1.41 0.26
F -2.33 2.67 3.63
C -2.03 -0.33 -0.10
H -3.37 2.52 0.05
H -2.46 -2.93 -0.60

Structure: CN[C@@H]1CC[C@@H](OC(F)(F)F)[C@H]1OCC[Si](C)(C)C

43
C12H24F3NO2Si
H -2.48 -0.47 -0.70
F 1.70 -2.53 -1.46
H -0.07 1.90 -3.34
H -4.31 1.66 -2.85
C -0.48 0.27 -0.58
H -1.57 -0.97 -4.80
H -0.30 1.82 2.78
H 1.46 0.87 0.96
H 0.01 2.67 4.93
H 1.26 1.46 5.23
H -2.37 1.27 -0.57
F 3.70 -1.75 -1.67
H 1.86 -2.46 2.85
O 2.51 -1.03 -0.03
Si -2.10 0.54 -2.91
H -2.00 -1.90 -3.37
H -0.43 0.96 5.09
C 2.19 -0.36 3.26
C -1.46 -1.02 -3.72
H 0.05 -0.54 3.24
H -1.27 2.14 -4.61
H -0.40 -1.18 -3.50
C -1.92 0.40 -1.04
C 0.81 0.16 2.86
H 0.10 1.16 -0.85
C -1.14 2.01 -3.53
C 2.78 -2.09 -0.79
F 3.23 -3.14 -0.08
H -0.00 -0.59 -1.06
N 0.53 1.52 3.27
H -1.47 2.93 -3.05
H -4.50 -0.09 -2.93
C -3.92 0.75 -3.30
H 3.37 -1.87 2.18
H 2.93 0.40 3.01
H 0.89 -2.04 0.78
C 0.32 1.65 4.70
O -0.46 0.11 0.83
C 2.34 -1.60 2.38
H -4.08 0.81 -4.38
C 1.59 -1.27 1.08
H 2.28 -0.59 4.32
C 0.85 0.04 1.35

Structure: CN[C@@H]1CC[C@H](OC(F)(F)F)[C@H]1OCC[Si](C)(C)C